**Bonds broken and formed (computed, isolated molecules, 298.15 K, bond dissociation enthalpies in kcal/mol, from a machine-learned potential, ±0.6 kcal/mol)**

O=Cc1c[nH]c2cc(C(=O)O)ccc12 + [H][H] → O=CO + O=Cc1c[nH]c2ccccc12
Broken: C-C in O=Cc1c[nH]c2cc(C(=O)O)ccc12 107.8, H-H in [H][H] 104.1
Formed: C-H in O=CO 98.4, C-H in O=Cc1c[nH]c2ccccc12 113.0
ΔH = 211.9 - 211.4 = 0.5 kcal/mol